# Bond lengths and angles (calculated, gas phase, atoms numbered as in the SMILES, hydrogens last)

## CC(=O)[C@@H]1[C@H](CN)CO[C@@H]2c3nnccc3S[C@@H]2[C@H]1N

| bond | length (Å) |
| --- | --- |
| C1-C2 | 1.505 |
| C2=O3 | 1.215 |
| C2-C4 | 1.525 |
| C4-C5 | 1.544 |
| C5-C6 | 1.528 |
| C6-N7 | 1.459 |
| C5-C8 | 1.521 |
| C8-O9 | 1.421 |
| O9-C10 | 1.410 |
| C10-C11 | 1.503 |
| C11:N12 | 1.321 |
| N12:N13 | 1.335 |
| N13:C14 | 1.332 |
| C14:C15 | 1.394 |
| C15:C16 | 1.379 |
| C16-S17 | 1.737 |
| S17-C18 | 1.842 |
| C18-C19 | 1.538 |
| C19-N20 | 1.456 |
| C19-C4 | 1.536 |
| C18-C10 | 1.563 |
| C16:C11 | 1.396 |
| C1-H21 | 1.085 |
| C1-H22 | 1.091 |
| C1-H23 | 1.090 |
| C4-H24 | 1.094 |
| C5-H25 | 1.093 |
| C6-H26 | 1.091 |
| C6-H27 | 1.097 |
| N7-H28 | 1.010 |
| N7-H29 | 1.013 |
| C8-H30 | 1.090 |
| C8-H31 | 1.096 |
| C10-H32 | 1.094 |
| C14-H33 | 1.081 |
| C15-H34 | 1.080 |
| C18-H35 | 1.091 |
| C19-H36 | 1.088 |
| N20-H37 | 1.013 |
| N20-H38 | 1.011 |

| angle | value (degrees) |
| --- | --- |
| C1-C2-O3 | 120.9 |
| C1-C2-C4 | 119.6 |
| O3-C2-C4 | 119.6 |
| C2-C4-C5 | 112.2 |
| C2-C4-C19 | 111.3 |
| C5-C4-C19 | 115.2 |
| C4-C5-C6 | 112.9 |
| C4-C5-C8 | 114.6 |
| C6-C5-C8 | 109.5 |
| C5-C6-N7 | 110.9 |
| C5-C8-O9 | 113.7 |
| C8-O9-C10 | 112.9 |
| O9-C10-C11 | 108.2 |
| O9-C10-C18 | 111.6 |

## CS(=O)(=O)[C@@H]1CSC[C@@H]1CCO

| bond | length (Å) |
| --- | --- |
| C1-S2 | 1.764 |
| S2=O3 | 1.433 |
| S2=O4 | 1.442 |
| S2-C5 | 1.788 |
| C5-C6 | 1.525 |
| C6-S7 | 1.826 |
| S7-C8 | 1.825 |
| C8-C9 | 1.528 |
| C9-C10 | 1.540 |
| C10-C11 | 1.519 |
| C11-O12 | 1.418 |
| C9-C5 | 1.537 |
| C1-H13 | 1.088 |
| C1-H14 | 1.086 |
| C1-H15 | 1.087 |
| C5-H16 | 1.094 |
| C6-H17 | 1.089 |
| C6-H18 | 1.085 |
| C8-H19 | 1.089 |
| C8-H20 | 1.088 |
| C9-H21 | 1.092 |
| C10-H22 | 1.089 |
| C10-H23 | 1.091 |
| C11-H24 | 1.093 |
| C11-H25 | 1.091 |
| O12-H26 | 0.965 |

| angle | value (degrees) |
| --- | --- |
| C1-S2-O3 | 108.6 |
| C1-S2-O4 | 107.9 |
| C1-S2-C5 | 103.7 |
| O3-S2-O4 | 118.8 |
| O3-S2-C5 | 106.7 |
| O4-S2-C5 | 110.1 |
| S2-C5-C6 | 110.3 |
| S2-C5-C9 | 118.5 |
| C6-C5-C9 | 107.2 |
| C5-C6-S7 | 104.5 |
| C6-S7-C8 | 93.9 |
| S7-C8-C9 | 105.7 |
| C8-C9-C10 | 111.4 |
| C8-C9-C5 | 101.5 |

## CS(=O)(=O)[C@@H]1CSC[C@H]1CCO

| bond | length (Å) |
| --- | --- |
| C1-S2 | 1.765 |
| S2=O3 | 1.443 |
| S2=O4 | 1.435 |
| S2-C5 | 1.781 |
| C5-C6 | 1.535 |
| C6-S7 | 1.806 |
| S7-C8 | 1.807 |
| C8-C9 | 1.533 |
| C9-C10 | 1.529 |
| C10-C11 | 1.522 |
| C11-O12 | 1.418 |
| C9-C5 | 1.558 |
| C1-H13 | 1.087 |
| C1-H14 | 1.087 |
| C1-H15 | 1.086 |
| C5-H16 | 1.089 |
| C6-H17 | 1.090 |
| C6-H18 | 1.087 |
| C8-H19 | 1.090 |
| C8-H20 | 1.088 |
| C9-H21 | 1.094 |
| C10-H22 | 1.092 |
| C10-H23 | 1.094 |
| C11-H24 | 1.094 |
| C11-H25 | 1.090 |
| O12-H26 | 0.964 |

| angle | value (degrees) |
| --- | --- |
| C1-S2-O3 | 107.4 |
| C1-S2-O4 | 108.5 |
| C1-S2-C5 | 104.3 |
| O3-S2-O4 | 118.8 |
| O3-S2-C5 | 108.0 |
| O4-S2-C5 | 108.9 |
| S2-C5-C6 | 111.3 |
| S2-C5-C9 | 108.7 |
| C6-C5-C9 | 110.3 |
| C5-C6-S7 | 105.6 |
| C6-S7-C8 | 88.4 |
| S7-C8-C9 | 106.2 |
| C8-C9-C10 | 112.0 |
| C8-C9-C5 | 106.1 |

## C=C[C@@H](C#N)OC(=O)Cc1ccc(C#N)cc1

| bond | length (Å) |
| --- | --- |
| C1=C2 | 1.330 |
| C2-C3 | 1.501 |
| C3-C4 | 1.466 |
| C4#N5 | 1.155 |
| C3-O6 | 1.443 |
| O6-C7 | 1.351 |
| C7=O8 | 1.202 |
| C7-C9 | 1.507 |
| C9-C10 | 1.509 |
| C10:C11 | 1.395 |
| C11:C12 | 1.387 |
| C12:C13 | 1.396 |
| C13-C14 | 1.434 |
| C14#N15 | 1.158 |
| C13:C16 | 1.395 |
| C16:C17 | 1.387 |
| C17:C10 | 1.394 |
| C1-H18 | 1.079 |
| C1-H19 | 1.082 |
| C2-H20 | 1.082 |
| C3-H21 | 1.090 |
| C9-H22 | 1.088 |
| C9-H23 | 1.087 |
| C11-H24 | 1.082 |
| C12-H25 | 1.080 |
| C16-H26 | 1.080 |
| C17-H27 | 1.081 |

| angle | value (degrees) |
| --- | --- |
| C1-C2-C3 | 124.4 |
| C2-C3-C4 | 113.0 |
| C2-C3-O6 | 110.6 |
| C4-C3-O6 | 105.9 |
| C3-C4-N5 | 178.7 |
| C3-O6-C7 | 114.6 |
| O6-C7-O8 | 123.8 |
| O6-C7-C9 | 110.5 |
| O8-C7-C9 | 125.7 |
| C7-C9-C10 | 109.2 |
| C9-C10-C11 | 120.0 |
| C9-C10-C17 | 120.6 |
| C11-C10-C17 | 119.4 |
| C10-C11-C12 | 120.6 |

## O=C(O)[C@@H](CS)B(O)O

| bond | length (Å) |
| --- | --- |
| O1=C2 | 1.212 |
| C2-O3 | 1.342 |
| C2-C4 | 1.501 |
| C4-C5 | 1.528 |
| C5-S6 | 1.817 |
| C4-B7 | 1.601 |
| B7-O8 | 1.354 |
| B7-O9 | 1.356 |
| O3-H10 | 0.966 |
| C4-H11 | 1.096 |
| C5-H12 | 1.087 |
| C5-H13 | 1.085 |
| S6-H14 | 1.337 |
| O8-H15 | 0.965 |
| O9-H16 | 0.960 |

| angle | value (degrees) |
| --- | --- |
| O1-C2-O3 | 121.8 |
| O1-C2-C4 | 123.7 |
| O3-C2-C4 | 114.5 |
| C2-C4-C5 | 115.7 |
| C2-C4-B7 | 108.3 |
| C5-C4-B7 | 114.4 |
| C4-C5-S6 | 112.5 |
| C4-B7-O8 | 121.7 |
| C4-B7-O9 | 117.9 |
| O8-B7-O9 | 120.4 |

## CC(=O)NC/C(O)=C/N(C)C

| bond | length (Å) |
| --- | --- |
| C1-C2 | 1.508 |
| C2=O3 | 1.218 |
| C2-N4 | 1.362 |
| N4-C5 | 1.450 |
| C5-C6 | 1.491 |
| C6-O7 | 1.360 |
| C6=C8 | 1.335 |
| C8-N9 | 1.429 |
| N9-C10 | 1.459 |
| N9-C11 | 1.459 |
| C1-H12 | 1.087 |
| C1-H13 | 1.088 |
| C1-H14 | 1.088 |
| N4-H15 | 1.004 |
| C5-H16 | 1.086 |
| C5-H17 | 1.090 |
| O7-H18 | 0.972 |
| C8-H19 | 1.086 |
| C10-H20 | 1.089 |
| C10-H21 | 1.098 |
| C10-H22 | 1.087 |
| C11-H23 | 1.089 |
| C11-H24 | 1.098 |
| C11-H25 | 1.087 |

| angle | value (degrees) |
| --- | --- |
| C1-C2-O3 | 122.0 |
| C1-C2-N4 | 115.4 |
| O3-C2-N4 | 122.6 |
| C2-N4-C5 | 120.9 |
| N4-C5-C6 | 111.9 |
| C5-C6-O7 | 113.3 |
| C5-C6-C8 | 125.2 |
| O7-C6-C8 | 121.5 |
| C6-C8-N9 | 118.5 |
| C8-N9-C10 | 111.1 |
| C8-N9-C11 | 110.8 |
| C10-N9-C11 | 110.5 |